Calculated bond strengths (gas phase, 298.15 K, some bonds left out, ±2 kJ/mol)

CC#CCC(C(=O)O)N(C)C:

bond	radicals formed	bond dissociation enthalpy (kJ/mol)
C-C	methyl radical, [CH3] + [C]#CCC(C(=O)O)N(C)C	526.7
C-C	[C]#CC + [CH2]C(C(=O)O)N(C)C	521.6
C-C	[CH2]C#CC + CN(C)[CH]C(=O)O	248.8
C-C	CC#CC[CH]N(C)C + O=[C]O	355.8
C-O	CC#CCC([C]=O)N(C)C + hydroxyl radical, [OH]	457.4
C-N	CC#CC[CH]C(=O)O + C[N]C	307.7
C-N	CC#CCC([N]C)C(=O)O + methyl radical, [CH3]	328.0
C-H	[CH2]C#CCC(C(=O)O)N(C)C + hydrogen atom, [H]	379.8
C-H	CC#C[CH]C(C(=O)O)N(C)C + hydrogen atom, [H]	371.8
C-H	CC#CC[C](C(=O)O)N(C)C + hydrogen atom, [H]	352.2
C-H	[CH2]N(C)C(CC#CC)C(=O)O + hydrogen atom, [H]	395.2

O=P(O)(O)Oc1cccc([SiH3])c1:

bond	radicals formed	bond dissociation enthalpy (kJ/mol)
O-P	O=[P](O)Oc1cccc([SiH3])c1 + hydroxyl radical, [OH]	515.9
O-P	O=[P](O)O + [O]c1cccc([SiH3])c1	383.5
C-O	[O]P(=O)(O)O + [SiH3]c1c[c]ccc1	444.6
C-Si	O=P(O)(O)Oc1c[c]ccc1 + [SiH3]	409.8
O-H	[O]P(=O)(O)Oc1cccc([SiH3])c1 + hydrogen atom, [H]	482.9
C-H	O=P(O)(O)Oc1[c]ccc([SiH3])c1 + hydrogen atom, [H]	480.5
C-H	O=P(O)(O)Oc1c[c]cc([SiH3])c1 + hydrogen atom, [H]	471.3
C-H	O=P(O)(O)Oc1cc[c]c([SiH3])c1 + hydrogen atom, [H]	470.2
Si-H	O=P(O)(O)Oc1cccc([SiH2])c1 + hydrogen atom, [H]	377.4
C-H	O=P(O)(O)Oc1[c]c([SiH3])ccc1 + hydrogen atom, [H]	473.3